Calculated enthalpies of isomers (gas phase, 298.15 K)

**C13H27BN2O2 (±0.3 kcal/mol)**

| isomer | ΔH relative to the lowest isomer listed (kcal/mol) |
| --- | --- |
| CC(C)[C@@H]1NCC[C@@]2(N(C)C)C[C@H](B(O)O)C[C@@H]12 | 0.0 |
| CC(C)[C@@H]1NCC[C@]2(N(C)C)C[C@@H](B(O)O)C[C@@H]12 | 3.0 |
| CC(C)[C@@H]1NCC[C@@]2(N(C)C)C[C@@H](B(O)O)C[C@H]12 | 7.3 |

**C18H28N3O2P (±1 kcal/mol)**

| isomer | ΔH relative to the lowest isomer listed (kcal/mol) |
| --- | --- |
| CC(=O)NC[P@@](C)[C@@H]1C[C@@H]2CC[C@@H](Nc3ccccc3)CN[C@@H]2O1 | 0.0 |
| COC(=O)C[P@@](C)[C@@H]1CC[C@]1(C)/N=N/c1cnccc1C(C)(C)C | 37.0 |

**C19H32N2O3 (±0.3 kcal/mol)**

| isomer | ΔH relative to the lowest isomer listed (kcal/mol) |
| --- | --- |
| C1C[C@@H]2CCO[C@H]2[C@@H]2[C@@H](OC[C@@H]3C[C@@H]4OCC[C@@H]4CN3)CN[C@@H]2C1 | 0.0 |
| C1C[C@@H]2CCO[C@@H]2[C@H]2[C@@H](OC[C@@H]3C[C@@H]4OCC[C@@H]4CN3)CN[C@@H]2C1 | 2.5 |
| C1C[C@@H]2CCO[C@@H]2[C@H]2[C@@H](OC[C@H]3C[C@@H]4OCC[C@H]4CN3)CN[C@@H]2C1 | 5.1 |
| C1C[C@@H]2CCO[C@@H]2[C@@H]2[C@H](C1)NC[C@@H]2OC[C@@H]1C[C@H]2OCC[C@@H]2CN1 | 5.9 |

**C9H16OS (±0.2 kcal/mol)**

| isomer | ΔH relative to the lowest isomer listed (kcal/mol) |
| --- | --- |
| CC(C)[C@@H]1CCC(=O)[C@H](S)C1 | 0.0 |
| CC(C)[C@@H]1CCC(=O)[C@@H](S)C1 | 0.2 |

**C7H14N2O2S (±0.5 kcal/mol)**

| isomer | ΔH relative to the lowest isomer listed (kcal/mol) |
| --- | --- |
| CC(=O)N1S[C@@H](N)C[C@@H]1CCO | 0.0 |
| NS(=O)(=O)[C@@H]1CC[C@H]2CNC[C@H]21 | 1.9 |
| CC(=O)N(CCO)[C@@H]1CSCN1 | 5.0 |
| CS(=O)(=O)[C@]12CCN[C@H]1NCC2 | 11.5 |
| CS(=O)(=O)[C@@H]1CN[C@H]2NCC[C@H]21 | 12.8 |
| C[N@@]1[C@@H]2CCCC[C@@]21S(N)(=O)=O | 26.6 |

**C14H23N3O2 (±0.3 kcal/mol)**

| isomer | ΔH relative to the lowest isomer listed (kcal/mol) |
| --- | --- |
| C#C[C@@H]1CCC[C@H](N(C)[C@]2([N+](=O)[O-])CCCCN2)C1 | 0.0 |
| C#C[C@@H]1CCC[C@@H](N(C)[C@@]2([N+](=O)[O-])CCCCN2)C1 | 1.9 |
| C#C[C@@H]1CCC[C@@H](N(C)[C@]2([N+](=O)[O-])CCCCN2)C1 | 3.7 |
| C#C[C@@H]1CCC[C@H](N(C)[C@@]2([N+](=O)[O-])CCCCN2)C1 | 7.1 |

**C6H14BNO3 (±0.2 kcal/mol)**

| isomer | ΔH relative to the lowest isomer listed (kcal/mol) |
| --- | --- |
| ON[C@H]1CC[C@H](B(O)O)CC1 | 0.0 |
| ON[C@H]1CC[C@@H](B(O)O)CC1 | 0.1 |

**C12H23BBrN3O2 (±0.3 kcal/mol)**

| isomer | ΔH relative to the lowest isomer listed (kcal/mol) |
| --- | --- |
| C=C(NC)[C@@H]1CNCC[C@]2(Br)CN(B(O)O)CC[C@@H]12 | 0.0 |
| C=C(NC)[C@@H]1CNCC[C@@]2(Br)CN(B(O)O)CC[C@@H]12 | 3.2 |
| C=C(NC)[C@@H]1CNCC[C@@]2(Br)CN(B(O)O)CC[C@H]12 | 7.1 |
| C=C(NC)[C@@H]1CNCC[C@]2(Br)CN(B(O)O)CC[C@H]12 | 7.3 |